# Calculated geometry and vibrations (isolated molecules, Å, at the energy minimum)

## CN[C@@H]1S[C@H](Oc2cccs2)CCC[C@@H]1/N=C/c1ccccc1, C18H22N2OS2

45
CN[C@@H]1S[C@H](Oc2cccs2)CCC[C@@H]1/N=C/c1ccccc1 C18H22N2OS2
C -0.14 1.14 3.02
N -0.16 0.10 2.00
C 0.57 0.46 0.80
S -0.54 1.50 -0.21
C 0.75 2.25 -1.23
O 0.43 3.60 -1.55
C 0.48 4.49 -0.53
C -0.20 5.67 -0.50
C 0.13 6.44 0.65
C 1.04 5.84 1.46
S 1.53 4.31 0.84
C 0.99 1.53 -2.54
C 1.04 0.01 -2.39
C 1.87 -0.51 -1.21
C 1.09 -0.79 0.09
N 0.00 -1.70 -0.19
C 0.05 -2.85 0.36
C -0.99 -3.86 0.14
C -0.83 -5.13 0.69
C -1.80 -6.12 0.50
C -2.93 -5.83 -0.25
C -3.10 -4.56 -0.80
C -2.14 -3.58 -0.61
H -0.61 2.04 2.62
H 0.88 1.41 3.34
H -0.70 0.80 3.88
H 0.18 -0.78 2.36
H 1.44 1.09 1.03
H 1.67 2.24 -0.63
H -0.90 5.95 -1.27
H -0.31 7.40 0.86
H 1.44 6.18 2.39
H 0.19 1.80 -3.23
H 1.92 1.91 -2.97
H 1.47 -0.40 -3.31
H 0.03 -0.39 -2.31
H 2.70 0.16 -0.98
H 2.32 -1.47 -1.49
H 1.81 -1.25 0.80
H 0.87 -3.14 1.02
H 0.05 -5.35 1.28
H -1.67 -7.10 0.92
H -3.69 -6.59 -0.41
H -3.99 -4.33 -1.38
H -2.25 -2.58 -1.02

Harmonic vibrations (cm^-1): 15, 22, 25, 33, 52, 53, 94, 97, 102, 128, 159, 182, 187, 228, 234, 249, 269, 279, 288, 333, 350, 354, 394, 410, 412, 431, 455, 489, 494, 542, 562, 570, 611, 623, 628, 634, 679, 684, 704, 712, 729, 752, 765, 783, 814, 822, 851, 861, 863, 879, 904, 921, 936, 978, 988, 995, 1012, 1013, 1017, 1032, 1046, 1050, 1053, 1057, 1090, 1101, 1103, 1123, 1142, 1152, 1173, 1174, 1191, 1201, 1211, 1230, 1246, 1258, 1263, 1276, 1281, 1316, 1330, 1338, 1349, 1353, 1360, 1362, 1386, 1393, 1397, 1406, 1419, 1458, 1480, 1486, 1487, 1492, 1498, 1501, 1504, 1524, 1531, 1593, 1629, 1652, 1702, 2904, 2924, 2974, 2978, 2999, 3025, 3031, 3054, 3075, 3087, 3088, 3115, 3135, 3170, 3184, 3194, 3204, 3210, 3218, 3237, 3259, 3539
Zero-point energy: 10.083 eV
Entropy at 298.15 K (vibrations below 60 cm^-1 counted as 60): 647.2 J/(mol K)
Rotational constants (GHz): 0.562, 0.096, 0.092

## Sc1cc(C2CC2)ccn1, C8H9NS

19
Sc1cc(C2CC2)ccn1 C8H9NS
S 2.18 -1.66 3.03
C 0.89 -1.23 1.90
C 1.17 -0.28 0.91
C 0.17 0.07 0.01
C 0.45 1.07 -1.04
C -0.18 0.93 -2.41
C -0.65 2.01 -1.49
C -1.06 -0.57 0.15
C -1.23 -1.49 1.16
N -0.28 -1.84 2.03
H 1.42 -2.53 3.70
H 2.15 0.18 0.86
H 1.44 1.48 -1.02
H -0.83 0.07 -2.55
H 0.42 1.20 -3.26
H -0.37 3.03 -1.72
H -1.61 1.90 -1.02
H -1.89 -0.35 -0.52
H -2.18 -2.00 1.28

Harmonic vibrations (cm^-1): 53, 153, 160, 175, 249, 251, 338, 385, 438, 455, 554, 620, 726, 748, 787, 825, 834, 838, 877, 904, 932, 953, 986, 1003, 1053, 1068, 1079, 1121, 1133, 1160, 1207, 1217, 1256, 1273, 1321, 1386, 1440, 1477, 1508, 1519, 1596, 1644, 2720, 3149, 3152, 3176, 3178, 3186, 3199, 3236, 3249
Zero-point energy: 4.088 eV
Entropy at 298.15 K (vibrations below 60 cm^-1 counted as 60): 393.7 J/(mol K)
Rotational constants (GHz): 2.865, 0.632, 0.540

## OC[C@@H]1CCC[C@@H](S)O1, C6H12O2S

21
OC[C@@H]1CCC[C@@H](S)O1 C6H12O2S
O -2.87 -0.32 -1.28
C -1.56 -0.06 -1.73
C -0.63 0.29 -0.59
C 0.78 0.58 -1.05
C 1.69 0.76 0.16
C 1.59 -0.46 1.06
C 0.14 -0.76 1.42
S -0.46 0.50 2.61
O -0.67 -0.86 0.27
H -2.79 -0.97 -0.58
H -1.63 0.79 -2.42
H -1.15 -0.91 -2.28
H -1.04 1.14 -0.04
H 1.14 -0.25 -1.66
H 0.78 1.47 -1.67
H 2.73 0.90 -0.15
H 1.40 1.66 0.71
H 2.17 -0.34 1.98
H 1.97 -1.34 0.53
H 0.05 -1.73 1.91
H -1.64 -0.08 2.82

Harmonic vibrations (cm^-1): 88, 118, 148, 213, 220, 241, 331, 355, 383, 413, 465, 503, 526, 611, 729, 814, 834, 869, 901, 936, 964, 996, 1062, 1080, 1094, 1118, 1128, 1154, 1199, 1225, 1250, 1283, 1299, 1321, 1366, 1377, 1382, 1394, 1399, 1408, 1451, 1480, 1488, 1504, 1507, 2711, 3009, 3026, 3037, 3042, 3045, 3085, 3095, 3104, 3106, 3114, 3822
Zero-point energy: 4.886 eV
Entropy at 298.15 K (vibrations below 60 cm^-1 counted as 60): 396.1 J/(mol K)
Rotational constants (GHz): 1.912, 1.078, 0.807

## OC[C@@H]1CCC[C@H](S)O1, C6H12O2S

21
OC[C@@H]1CCC[C@H](S)O1 C6H12O2S
O -0.08 -0.48 -3.18
C -0.96 -0.62 -2.09
C -0.22 -0.63 -0.77
C -1.13 -0.77 0.44
C -0.32 -0.62 1.72
C 0.51 0.66 1.68
C 1.32 0.73 0.40
S 2.32 2.22 0.25
O 0.48 0.62 -0.73
H 0.48 0.27 -2.98
H -1.49 -1.56 -2.22
H -1.70 0.20 -2.07
H 0.52 -1.44 -0.78
H -1.63 -1.73 0.40
H -1.89 0.01 0.39
H 0.36 -1.48 1.81
H -0.97 -0.63 2.59
H 1.18 0.73 2.54
H -0.15 1.53 1.71
H 2.06 -0.09 0.39
H 1.31 3.07 0.48

Harmonic vibrations (cm^-1): 101, 124, 142, 183, 230, 263, 301, 354, 396, 429, 471, 482, 493, 556, 753, 838, 858, 896, 908, 967, 973, 988, 1062, 1083, 1115, 1122, 1133, 1156, 1195, 1227, 1247, 1290, 1307, 1319, 1338, 1372, 1380, 1385, 1402, 1410, 1449, 1477, 1486, 1502, 1507, 2701, 2981, 2990, 3014, 3029, 3036, 3041, 3086, 3092, 3105, 3107, 3810
Zero-point energy: 4.877 eV
Entropy at 298.15 K (vibrations below 60 cm^-1 counted as 60): 396.8 J/(mol K)
Rotational constants (GHz): 1.813, 1.027, 0.689

## CC[C@@](N)(O)CCl, C4H10ClNO

17
CC[C@@](N)(O)CCl C4H10ClNO
C 0.80 1.78 0.58
C 0.78 0.28 0.80
C -0.30 -0.48 0.04
N -0.19 -1.88 0.37
O -1.54 0.10 0.44
C -0.11 -0.32 -1.46
Cl -1.41 -1.15 -2.37
H 1.08 2.04 -0.44
H -0.18 2.21 0.77
H 1.52 2.25 1.24
H 1.74 -0.16 0.54
H 0.61 0.07 1.86
H -0.36 -2.01 1.36
H -0.87 -2.42 -0.14
H -2.23 -0.30 -0.09
H -0.17 0.73 -1.74
H 0.83 -0.75 -1.77

Harmonic vibrations (cm^-1): 88, 114, 190, 234, 256, 319, 337, 384, 394, 455, 514, 545, 760, 784, 795, 859, 910, 954, 1006, 1078, 1085, 1131, 1195, 1248, 1272, 1296, 1320, 1391, 1420, 1439, 1477, 1488, 1511, 1519, 1660, 3046, 3049, 3097, 3111, 3118, 3141, 3187, 3504, 3592, 3794
Zero-point energy: 3.972 eV
Entropy at 298.15 K (vibrations below 60 cm^-1 counted as 60): 374.8 J/(mol K)
Rotational constants (GHz): 3.498, 1.350, 1.218